**Vibrations (calculated, gas phase, harmonic)**

**CS[C@]12CCCCN[C@]1(Oc1cn[nH]c1)CCCNC2, C14H24N4OS**

Vibrational wavenumbers, cm⁻¹: 40, 66, 80, 84, 121, 132, 152, 166, 172, 209, 218, 237, 255, 266, 273, 301, 311, 331, 352, 369, 373, 401, 420, 453, 475, 495, 499, 545, 562, 579, 610, 632, 662, 693, 730, 741, 755, 774, 790, 805, 820, 847, 862, 867, 896, 915, 934, 939, 971, 980, 986, 991, 1000, 1012, 1022, 1046, 1068, 1084, 1107, 1120, 1124, 1131, 1146, 1161, 1193, 1197, 1216, 1239, 1252, 1256, 1269, 1281, 1302, 1318, 1326, 1333, 1349, 1357, 1379, 1379, 1388, 1392, 1396, 1403, 1409, 1412, 1418, 1430, 1470, 1479, 1482, 1487, 1489, 1494, 1497, 1506, 1508, 1517, 1519, 1527, 1542, 1608, 3010, 3024, 3024, 3031, 3032, 3034, 3040, 3045, 3049, 3052, 3067, 3072, 3080, 3088, 3088, 3093, 3109, 3131, 3138, 3262, 3277, 3507, 3605, 3691
Zero-point energy: 1009 kJ/mol
Entropy at 298.15 K (vibrations below 60 cm^-1 counted as 60): 573.2 J/(mol K)
Rotational constants (GHz): 0.509, 0.283, 0.213

**CS[C@]12CCCCN[C@@]1(Oc1cn[nH]c1)CCCNC2, C14H24N4OS**

Vibrational wavenumbers, cm⁻¹: 40, 57, 74, 86, 119, 134, 159, 175, 183, 205, 220, 243, 262, 276, 291, 313, 330, 336, 348, 368, 379, 408, 428, 474, 486, 514, 520, 541, 557, 586, 625, 643, 691, 694, 726, 730, 743, 762, 804, 835, 842, 859, 861, 869, 886, 920, 934, 939, 958, 972, 975, 980, 999, 1016, 1019, 1052, 1062, 1083, 1106, 1114, 1121, 1142, 1148, 1161, 1173, 1189, 1223, 1234, 1240, 1250, 1265, 1288, 1301, 1311, 1331, 1346, 1354, 1356, 1376, 1382, 1385, 1389, 1399, 1404, 1409, 1411, 1412, 1418, 1466, 1479, 1480, 1482, 1485, 1490, 1495, 1496, 1498, 1504, 1508, 1519, 1533, 1614, 3020, 3022, 3026, 3029, 3033, 3033, 3039, 3041, 3045, 3062, 3069, 3070, 3073, 3079, 3085, 3092, 3097, 3133, 3135, 3262, 3276, 3513, 3569, 3690
Zero-point energy: 1009 kJ/mol
Entropy at 298.15 K (vibrations below 60 cm^-1 counted as 60): 570.2 J/(mol K)
Rotational constants (GHz): 0.438, 0.294, 0.234

**CS[C@]12CCN(C(F)(F)F)[C@@H]1NCO2, C7H11F3N2OS**

Vibrational wavenumbers, cm⁻¹: 51, 68, 76, 136, 138, 150, 179, 216, 230, 256, 312, 344, 362, 406, 466, 507, 551, 572, 620, 642, 686, 716, 725, 741, 818, 860, 901, 925, 950, 966, 980, 985, 1016, 1044, 1063, 1107, 1154, 1161, 1181, 1198, 1220, 1240, 1258, 1266, 1289, 1314, 1339, 1355, 1363, 1386, 1394, 1418, 1472, 1490, 1494, 1500, 1520, 1527, 2979, 3050, 3068, 3080, 3086, 3133, 3138, 3147, 3148, 3159, 3495
Zero-point energy: 507 kJ/mol
Entropy at 298.15 K (vibrations below 60 cm^-1 counted as 60): 475.9 J/(mol K)
Rotational constants (GHz): 1.140, 0.451, 0.404

**CS[C@]12CCN[C@]1(NC[C@H]1CCCOC1)C[C@@H](O)CC2, C15H28N2O2S**

Vibrational wavenumbers, cm⁻¹: 26, 36, 55, 94, 98, 127, 140, 150, 167, 185, 205, 227, 245, 251, 275, 281, 305, 350, 366, 371, 402, 408, 422, 440, 460, 467, 483, 505, 554, 575, 601, 613, 677, 704, 722, 744, 754, 804, 820, 825, 836, 858, 870, 875, 889, 901, 915, 939, 958, 971, 974, 979, 988, 993, 997, 1005, 1043, 1059, 1065, 1096, 1099, 1119, 1123, 1129, 1142, 1148, 1159, 1168, 1180, 1194, 1204, 1220, 1232, 1244, 1255, 1263, 1271, 1283, 1305, 1308, 1318, 1321, 1334, 1342, 1350, 1356, 1364, 1372, 1382, 1385, 1389, 1389, 1406, 1411, 1426, 1431, 1465, 1475, 1476, 1484, 1484, 1488, 1492, 1498, 1502, 1506, 1514, 1518, 1522, 1532, 2955, 2961, 2979, 2997, 3010, 3019, 3032, 3034, 3038, 3043, 3050, 3058, 3068, 3074, 3084, 3090, 3092, 3092, 3092, 3099, 3110, 3113, 3118, 3121, 3137, 3520, 3558, 3619
Zero-point energy: 1132 kJ/mol
Entropy at 298.15 K (vibrations below 60 cm^-1 counted as 60): 586.3 J/(mol K)
Rotational constants (GHz): 0.678, 0.171, 0.155

**CS[C@]12CCN[C@]1(NC[C@@H]1CCCOC1)C[C@H](O)CC2, C15H28N2O2S**

Vibrational wavenumbers, cm⁻¹: 18, 30, 56, 78, 91, 109, 146, 154, 183, 198, 220, 222, 233, 252, 260, 272, 302, 324, 343, 356, 361, 389, 410, 426, 432, 447, 473, 493, 514, 522, 558, 608, 646, 670, 690, 742, 760, 783, 800, 813, 842, 865, 875, 881, 884, 900, 911, 938, 939, 962, 972, 984, 990, 1000, 1027, 1034, 1050, 1053, 1065, 1073, 1090, 1104, 1114, 1131, 1137, 1148, 1154, 1170, 1186, 1202, 1210, 1214, 1232, 1242, 1249, 1259, 1264, 1276, 1292, 1302, 1307, 1327, 1334, 1341, 1346, 1354, 1361, 1366, 1371, 1371, 1391, 1398, 1405, 1415, 1420, 1431, 1441, 1475, 1480, 1482, 1486, 1489, 1500, 1502, 1503, 1507, 1514, 1526, 1529, 1539, 2972, 2979, 2981, 3008, 3020, 3022, 3028, 3032, 3034, 3036, 3038, 3053, 3058, 3063, 3073, 3082, 3085, 3088, 3095, 3101, 3108, 3110, 3117, 3130, 3136, 3546, 3552, 3841
Zero-point energy: 1130 kJ/mol
Entropy at 298.15 K (vibrations below 60 cm^-1 counted as 60): 593.8 J/(mol K)
Rotational constants (GHz): 0.572, 0.192, 0.164

**CS[C@]12CCN[C@]1(NC[C@@H]1CCCOC1)C[C@@H](O)CC2, C15H28N2O2S**

Vibrational wavenumbers, cm⁻¹: 13, 46, 52, 80, 111, 114, 136, 144, 174, 187, 200, 232, 246, 269, 278, 289, 299, 341, 358, 374, 388, 406, 419, 432, 452, 461, 503, 521, 566, 575, 609, 660, 701, 718, 724, 747, 767, 802, 808, 815, 835, 866, 870, 877, 886, 900, 917, 935, 958, 961, 974, 980, 984, 989, 1002, 1016, 1021, 1031, 1059, 1066, 1098, 1104, 1124, 1137, 1142, 1147, 1154, 1162, 1178, 1193, 1207, 1212, 1236, 1245, 1249, 1269, 1276, 1299, 1309, 1311, 1318, 1327, 1336, 1343, 1350, 1357, 1361, 1372, 1378, 1382, 1389, 1391, 1398, 1410, 1428, 1443, 1467, 1473, 1477, 1485, 1486, 1490, 1494, 1496, 1502, 1504, 1512, 1514, 1530, 1534, 2940, 2969, 3018, 3024, 3029, 3032, 3038, 3040, 3044, 3049, 3053, 3060, 3071, 3076, 3081, 3086, 3090, 3090, 3099, 3104, 3109, 3112, 3123, 3128, 3143, 3525, 3544, 3609
Zero-point energy: 1133 kJ/mol
Entropy at 298.15 K (vibrations below 60 cm^-1 counted as 60): 586.5 J/(mol K)
Rotational constants (GHz): 0.594, 0.192, 0.172